Calculated vibrations (gas phase, harmonic)

C#C[C@@H]1C[C@@H]2C[C@H](C)C[C@H]2[C@@H](OC(F)(F)F)[C@@H]1CO, C14H19F3O2:

Frequencies (harmonic, cm-1): 25, 35, 51, 61, 79, 105, 115, 146, 165, 178, 192, 239, 258, 283, 298, 315, 340, 355, 387, 411, 427, 438, 455, 489, 503, 562, 588, 600, 607, 641, 646, 650, 657, 665, 738, 799, 827, 844, 890, 907, 924, 945, 958, 986, 997, 1010, 1025, 1045, 1067, 1072, 1080, 1101, 1114, 1143, 1151, 1152, 1166, 1183, 1192, 1213, 1238, 1252, 1267, 1271, 1282, 1293, 1307, 1317, 1322, 1327, 1340, 1345, 1357, 1368, 1376, 1396, 1405, 1410, 1416, 1419, 1433, 1449, 1495, 1497, 1502, 1506, 1508, 1516, 2163, 2997, 3011, 3017, 3023, 3024, 3036, 3044, 3048, 3057, 3069, 3073, 3082, 3088, 3093, 3098, 3106, 3110, 3456, 3795
Zero-point energy: 828 kJ/mol
Entropy at 298.15 K (vibrations below 60 cm^-1 counted as 60): 574.3 J/(mol K)
Rotational constants (GHz): 0.373, 0.339, 0.218

C#C[C@@H]1C[C@H]2C[C@H](C)C[C@@H]2[C@H](OC(F)(F)F)[C@H]1CO, C14H19F3O2:

Frequencies (harmonic, cm-1): 24, 33, 53, 54, 70, 96, 115, 122, 152, 188, 208, 234, 259, 265, 283, 295, 322, 342, 356, 394, 420, 448, 469, 497, 518, 540, 583, 592, 621, 637, 639, 648, 655, 701, 763, 800, 824, 834, 880, 898, 913, 942, 963, 970, 985, 1009, 1028, 1044, 1052, 1065, 1098, 1104, 1116, 1124, 1146, 1158, 1165, 1171, 1192, 1205, 1222, 1241, 1260, 1272, 1280, 1302, 1320, 1326, 1327, 1335, 1337, 1345, 1355, 1372, 1377, 1393, 1402, 1412, 1414, 1417, 1428, 1439, 1493, 1496, 1504, 1506, 1508, 1519, 2171, 2997, 3014, 3021, 3025, 3027, 3036, 3043, 3050, 3051, 3057, 3060, 3087, 3090, 3098, 3104, 3107, 3109, 3463, 3836
Zero-point energy: 827 kJ/mol
Entropy at 298.15 K (vibrations below 60 cm^-1 counted as 60): 578.8 J/(mol K)
Rotational constants (GHz): 0.391, 0.347, 0.254

C#C[C@@H]1C[C@@H]2C[C@](O)(Br)[C@@H]2[C@H]1C(=O)n1nnnc1N, C11H12BrN5O2:

Frequencies (harmonic, cm-1): 34, 47, 52, 65, 101, 108, 131, 143, 181, 199, 252, 268, 293, 302, 313, 318, 328, 361, 421, 436, 475, 480, 508, 522, 527, 540, 558, 605, 649, 659, 693, 714, 733, 754, 767, 836, 846, 870, 897, 954, 959, 999, 1013, 1028, 1049, 1056, 1065, 1093, 1101, 1125, 1141, 1151, 1153, 1173, 1201, 1228, 1238, 1262, 1280, 1282, 1294, 1324, 1343, 1357, 1359, 1369, 1399, 1413, 1477, 1488, 1502, 1566, 1675, 1787, 2176, 3044, 3058, 3069, 3082, 3089, 3100, 3127, 3152, 3462, 3592, 3734, 3744
Zero-point energy: 612 kJ/mol
Entropy at 298.15 K (vibrations below 60 cm^-1 counted as 60): 559.9 J/(mol K)
Rotational constants (GHz): 0.416, 0.264, 0.202

C#C[C@@H]1C[C@@H]2C[C@](O)(Br)[C@H]2[C@H]1C(=O)n1nnnc1N, C11H12BrN5O2:

Frequencies (harmonic, cm-1): 28, 30, 41, 72, 106, 119, 126, 154, 166, 196, 239, 281, 289, 292, 310, 318, 372, 384, 396, 403, 436, 461, 475, 510, 518, 540, 599, 612, 649, 659, 691, 719, 746, 767, 770, 822, 846, 864, 897, 926, 972, 977, 989, 1001, 1039, 1054, 1060, 1074, 1094, 1120, 1134, 1141, 1158, 1177, 1211, 1225, 1242, 1263, 1265, 1286, 1319, 1324, 1349, 1352, 1372, 1396, 1420, 1439, 1483, 1495, 1507, 1571, 1672, 1776, 2173, 3052, 3065, 3072, 3080, 3085, 3122, 3131, 3156, 3462, 3583, 3721, 3812
Zero-point energy: 612 kJ/mol
Entropy at 298.15 K (vibrations below 60 cm^-1 counted as 60): 559.9 J/(mol K)
Rotational constants (GHz): 0.324, 0.310, 0.198

C#C[C@@H]1C[C@H]2C[C@@](O)(Br)[C@@H]2[C@H]1C(=O)n1nnnc1N, C11H12BrN5O2:

Frequencies (harmonic, cm-1): 30, 41, 47, 81, 90, 108, 134, 142, 173, 195, 236, 268, 284, 301, 316, 325, 333, 369, 399, 438, 451, 469, 499, 528, 553, 568, 610, 641, 653, 658, 691, 701, 751, 765, 778, 807, 840, 868, 892, 945, 973, 991, 1004, 1008, 1028, 1060, 1070, 1090, 1105, 1138, 1143, 1158, 1158, 1182, 1202, 1217, 1241, 1262, 1286, 1296, 1313, 1328, 1347, 1362, 1385, 1405, 1424, 1432, 1480, 1490, 1505, 1567, 1676, 1789, 2173, 3040, 3056, 3070, 3083, 3095, 3096, 3135, 3170, 3461, 3592, 3682, 3731
Zero-point energy: 613 kJ/mol
Entropy at 298.15 K (vibrations below 60 cm^-1 counted as 60): 559.8 J/(mol K)
Rotational constants (GHz): 0.332, 0.311, 0.189